Conformers (calculated, gas phase, atoms numbered as in the SMILES, hydrogens last, from a machine-learned potential, ±0.004 eV)

CC#C[C@H](Br)C[N+](=O)[O-]

conformer: shape | energy above the lowest (eV)
- 1: C3-C4-C6-N7 -62°; C4-C6-N7-O8 -50° | 0.000
- 2: C3-C4-C6-N7 -175°; C4-C6-N7-O8 -136° | 0.004
- 3: C3-C4-C6-N7 56°; C4-C6-N7-O8 -87° | 0.129

15
CC#C[C@H](Br)C[N+](=O)[O-] conformer 1, 0.000 eV
C 1.427 2.256 -1.324
C 0.428 1.355 -0.763
C -0.404 0.613 -0.305
C -1.346 -0.325 0.265
Br -2.721 0.612 1.303
C -0.686 -1.304 1.221
N 0.318 -2.130 0.477
O -0.062 -2.654 -0.559
O 1.431 -2.236 0.961
H 1.415 3.210 -0.800
H 1.230 2.439 -2.378
H 2.422 1.825 -1.229
H -1.891 -0.860 -0.506
H -0.149 -0.797 2.014
H -1.415 -2.003 1.623

15
CC#C[C@H](Br)C[N+](=O)[O-] conformer 2, 0.004 eV
C -1.048 -0.165 -3.144
C -0.365 -0.146 -1.856
C 0.212 -0.143 -0.797
C 0.867 -0.127 0.494
Br 1.591 -1.900 0.915
C -0.111 0.278 1.579
N 0.576 0.415 2.901
O 0.015 -0.062 3.871
O 1.634 1.023 2.913
H -1.155 -1.188 -3.499
H -2.040 0.273 -3.059
H -0.484 0.398 -3.885
H 1.731 0.530 0.505
H -0.906 -0.447 1.707
H -0.518 1.262 1.355

15
CC#C[C@H](Br)C[N+](=O)[O-] conformer 3, 0.129 eV
C -2.379 -0.912 1.559
C -1.192 -0.852 0.716
C -0.205 -0.790 0.027
C 0.985 -0.667 -0.785
Br 2.565 -1.229 0.231
C 1.191 0.724 -1.375
N 1.212 1.781 -0.323
O 0.136 2.257 0.005
O 2.299 2.086 0.141
H -2.168 -1.468 2.471
H -2.696 0.092 1.834
H -3.198 -1.404 1.039
H 0.958 -1.361 -1.621
H 0.352 0.961 -2.022
H 2.139 0.780 -1.898

CC#C[C@H](Br)C[Si](C)(C)C

- 1: C3-C4-C6-Si7 -62°; C4-C6-Si7-C8 -38° | 0.000
- 2: C3-C4-C6-Si7 -175°; C4-C6-Si7-C8 33° | 0.048
- 3: C3-C4-C6-Si7 50°; C4-C6-Si7-C8 -73° | 0.068

CC#C[C@H](Br)Cc1ccc(C)cc1

- 1: C3-C4-C6-C7 -66°; C4-C6-C7-C8 -85° | 0.000
- 2: C3-C4-C6-C7 -65°; C4-C6-C7-C8 -85° | 0.000
- 3: C3-C4-C6-C7 -173°; C4-C6-C7-C8 -102° | 0.019
- 4: C3-C4-C6-C7 56°; C4-C6-C7-C8 -85° | 0.028
- 5: C3-C4-C6-C7 58°; C4-C6-C7-C8 -85° | 0.028

CC#C[C@H](Br)Cc1ccncc1

- 1: C3-C4-C6-C7 -65°; C4-C6-C7-C8 -85° | 0.000
- 2: C3-C4-C6-C7 -173°; C4-C6-C7-C8 -103° | 0.018
- 3: C3-C4-C6-C7 64°; C4-C6-C7-C8 -13° | 0.101

CC#CC[C@H](Br)C(F)(F)F

- 1: C3-C4-C5-Br6 -66°; C4-C5-C7-F8 180° | 0.000
- 2: C3-C4-C5-Br6 -166°; C4-C5-C7-F8 57° | 0.044
- 3: C3-C4-C5-Br6 62°; C4-C5-C7-F8 68° | 0.057

16
CC#CC[C@H](Br)C(F)(F)F conformer 1, 0.000 eV
C 0.190 3.081 1.696
C 0.342 1.898 0.857
C 0.470 0.915 0.170
C 0.595 -0.283 -0.653
C -0.488 -1.308 -0.336
Br -0.274 -2.014 1.451
C -0.473 -2.451 -1.334
F -1.408 -3.360 -1.077
F 0.706 -3.070 -1.379
F -0.716 -1.966 -2.562
H 1.111 3.662 1.713
H -0.608 3.719 1.323
H -0.051 2.795 2.718
H 0.509 -0.015 -1.707
H 1.573 -0.743 -0.509
H -1.477 -0.859 -0.370

16
CC#CC[C@H](Br)C(F)(F)F conformer 2, 0.044 eV
C 1.006 2.931 0.924
C 0.202 1.742 0.656
C -0.450 0.751 0.448
C -1.249 -0.443 0.176
C -0.675 -1.302 -0.950
Br -2.010 -2.590 -1.512
C 0.585 -2.056 -0.557
F 0.388 -2.843 0.500
F 1.034 -2.816 -1.556
F 1.559 -1.198 -0.244
H 0.730 3.744 0.256
H 0.860 3.267 1.949
H 2.063 2.715 0.784
H -2.254 -0.146 -0.121
H -1.350 -1.054 1.073
H -0.440 -0.702 -1.825

16
CC#CC[C@H](Br)C(F)(F)F conformer 3, 0.057 eV
C 1.222 -2.480 1.534
C 0.484 -1.262 1.218
C -0.113 -0.253 0.939
C -0.822 0.977 0.602
C -1.082 1.187 -0.886
Br -2.196 -0.213 -1.620
C 0.181 1.319 -1.722
F 0.887 0.200 -1.808
F -0.106 1.718 -2.962
F 0.970 2.258 -1.177
H 1.905 -2.310 2.363
H 0.544 -3.285 1.808
H 1.805 -2.802 0.673
H -0.256 1.839 0.961
H -1.788 0.995 1.106
H -1.637 2.111 -1.029

CC#CC[C@H](Br)CC(C)=O

- 1: C3-C4-C5-Br6 69°; C4-C5-C7-C8 -67°; C5-C7-C8-C9 169° | 0.000
- 2: C3-C4-C5-Br6 69°; C4-C5-C7-C8 -66°; C5-C7-C8-C9 169° | 0.000
- 3: C3-C4-C5-Br6 71°; C4-C5-C7-C8 -66°; C5-C7-C8-C9 167° | 0.000
- 4: C3-C4-C5-Br6 -175°; C4-C5-C7-C8 -170°; C5-C7-C8-C9 -147° | 0.007
- 5: C3-C4-C5-Br6 -175°; C4-C5-C7-C8 -170°; C5-C7-C8-C9 -148° | 0.007